Computed positions (Å), a molecule relaxed and distorted. Atoms in the order of the SMILES, hydrogens last

N/C=C/C=N/N

4.5 kcal/mol higher:
N1: at (2.729, 0.544, 0.825)
C2: at (1.618, -0.040, 0.274)
C3: at (0.309, 0.441, 0.389)
C4: at (-0.778, -0.302, -0.145)
N5: at (-1.964, 0.156, -0.019)
N6: at (-2.991, -0.644, -0.541)
H7: at (2.647, 1.539, 1.099)
H8: at (3.577, 0.363, 0.362)
H9: at (1.805, -0.938, -0.236)
H10: at (0.136, 1.371, 0.841)
H11: at (-0.613, -1.242, -0.671)
H12: at (-2.697, -1.151, -1.366)
H13: at (-3.759, -0.049, -0.854)

Relaxed:
N1: at (2.726, 0.533, 0.839)
C2: at (1.597, -0.039, 0.275)
C3: at (0.345, 0.435, 0.381)
C4: at (-0.786, -0.280, -0.161)
N5: at (-1.976, 0.182, -0.056)
N6: at (-2.989, -0.627, -0.556)
H7: at (2.631, 1.500, 1.103)
H8: at (3.586, 0.355, 0.351)
H9: at (1.777, -0.980, -0.231)
H10: at (0.140, 1.370, 0.889)
H11: at (-0.594, -1.233, -0.664)
H12: at (-2.693, -1.180, -1.354)
H13: at (-3.765, -0.039, -0.816)